**Calculated tautomeric equilibria (gas phase, 298.15 K, ±3 kJ/mol)**

| tautomer A | tautomer B | ΔH (A to B) (kJ/mol) | ΔG (A to B) (kJ/mol) | B at equilibrium (%) |
| --- | --- | --- | --- | --- |
| CC(C)C(CO)N=C(O)c1ccccc1 | CC(C)C(CO)NC(=O)c1ccccc1 | -48.1 | -46.6 | >99 |